Reaction enthalpies from bond strengths, computed (gas phase, 298.15 K, bond dissociation enthalpies in kcal/mol, machine-learned potential, ±0.5 kcal/mol)

CC(C)NC(N)=O + N → NC(N)=O + CC(C)N; broken C-N in CC(C)NC(N)=O 94.8, N-H in N 107.2; formed C-N in NC(N)=O 96.9, N-H in CC(C)N 100.7; ΔH 202.0 - 197.6 = 4.4 kcal/mol

Cc1cccc(Cl)c1 + BrBr → Br + Cc1cccc(Cl)c1Br; broken H-C in Cc1cccc(Cl)c1 114.2, Br-Br in BrBr 46.0; formed H-Br in Br 87.2, C-Br in Cc1cccc(Cl)c1Br 82.0; ΔH 160.2 - 169.2 = -9.0 kcal/mol

CCC(C)(C)O + ClCl → CCl + CCC(C)(O)Cl; broken C-C in CCC(C)(C)O 85.9, Cl-Cl in ClCl 57.8; formed C-Cl in CCl 83.6, C-Cl in CCC(C)(O)Cl 84.9; ΔH 143.7 - 168.5 = -24.8 kcal/mol

NCCNc1cccc(Br)c1 + Cl → ClCCNc1cccc(Br)c1 + N; broken C-N in NCCNc1cccc(Br)c1 88.1, Cl-H in Cl 103.0; formed C-Cl in ClCCNc1cccc(Br)c1 85.4, N-H in N 107.2; ΔH 191.1 - 192.6 = -1.5 kcal/mol